**Computed conformers of CS(=O)(=O)[C@@H](CO)CC(=O)NNc1nnoc1Oc1ncco1 (gas phase, atoms numbered as in the SMILES, hydrogens last, from a machine-learned potential, ±0.1 kcal/mol)**

| conformer | shape | relative energy (kcal/mol) |
| --- | --- | --- |
| 1 | C1-S2-C5-C6 -63°; S2-C5-C6-O7 81°; C5-C6-O7-H30 156°; S2-C5-C8-C9 -179°; C5-C8-C9-O10 -66°; hydrogen bond N12-H···N20 2.03 Å | 0.00 |
| 2 | C1-S2-C5-C6 130°; S2-C5-C6-O7 -69°; C5-C6-O7-H30 71°; S2-C5-C8-C9 59°; C5-C8-C9-O10 40°; hydrogen bond O7-H···O3 2.04 Å; hydrogen bond N11-H···N20 2.15 Å | 1.17 |
| 3 | C1-S2-C5-C6 94°; S2-C5-C6-O7 -53°; C5-C6-O7-H30 82°; S2-C5-C8-C9 97°; C5-C8-C9-O10 86°; hydrogen bond O7-H···O3 2.22 Å; hydrogen bond N11-H···O4 1.97 Å; hydrogen bond N12-H···N20 2.12 Å | 2.55 |
| 4 | C1-S2-C5-C6 -178°; S2-C5-C6-O7 73°; C5-C6-O7-H30 -64°; S2-C5-C8-C9 -37°; C5-C8-C9-O10 100°; hydrogen bond O7-H···O4 2.13 Å; hydrogen bond N11-H···O7 2.01 Å | 4.42 |